Computed proton affinities (isolated molecules, 298.15 K, ±0.4 kcal/mol):

CSC1COCO1:

ion formed	atom	proton affinity (kcal/mol)
C[SH+]C1COCO1	S	199.9
CSC1COC[OH+]1	O	191.2
CSC1C[OH+]CO1	O	188.8

ClC1COCO1:

ion formed	atom	proton affinity (kcal/mol)
ClC1C[OH+]CO1	O	180.5
ClC1COC[OH+]1	O	179.0

ClCC1COCO1:

ion formed	atom	proton affinity (kcal/mol)
ClCC1C[OH+]CO1	O	189.3
ClCC1COC[OH+]1	O	189.2

FC(F)C1COCO1:

ion formed	atom	proton affinity (kcal/mol)
FC(F)C1C[OH+]CO1	O	183.9
FC(F)C1COC[OH+]1	O	182.5

FC1COCO1:

ion formed	atom	proton affinity (kcal/mol)
FC1C[OH+]CO1	O	179.6
FC1COC[OH+]1	O	177.5

FCC1COCO1:

ion formed	atom	proton affinity (kcal/mol)
FCC1C[OH+]CO1	O	188.8
FCC1COC[OH+]1	O	187.9

N#CC1COCO1:

ion formed	atom	proton affinity (kcal/mol)
[NH+]#CC1COCO1	N	186.0
N#CC1C[OH+]CO1	O	176.5
N#CC1COC[OH+]1	O	174.3

N#CCC1COCO1:

ion formed	atom	proton affinity (kcal/mol)
[NH+]#CCC1COCO1	N	191.2
N#CCC1C[OH+]CO1	O	188.0
N#CCC1COC[OH+]1	O	183.5